Conformers, calculated (gas phase, atoms numbered as in the SMILES, hydrogens last, ±0.4 kJ/mol):

CC[C@@H]1CCN[C@H](B(O)O)O1:

{"conformer": "1", "shape": "C1-C2-C3-C4 -63°; N6-C7-B8-O9 57°; C7-B8-O9-H24 -178°; C7-B8-O10-H25 2°; C2 on C3 equatorial; B8 on C7 equatorial; hydrogen bond O10-H···O11 2.14 Å", "delta_e_kj_per_mol": 0.0}
{"conformer": "2", "shape": "C1-C2-C3-C4 60°; N6-C7-B8-O9 55°; C7-B8-O9-H24 -178°; C7-B8-O10-H25 2°; C2 on C3 equatorial; B8 on C7 equatorial; hydrogen bond O10-H···O11 2.15 Å", "delta_e_kj_per_mol": 2.0}
{"conformer": "3", "shape": "C1-C2-C3-C4 -177°; N6-C7-B8-O9 152°; C7-B8-O9-H24 177°; C7-B8-O10-H25 0°; C2 on C3 equatorial; B8 on C7 equatorial; hydrogen bond O10-H···N6 2.29 Å", "delta_e_kj_per_mol": 8.5}
{"conformer": "4", "shape": "C1-C2-C3-C4 60°; N6-C7-B8-O9 -27°; C7-B8-O9-H24 0°; C7-B8-O10-H25 177°; C2 on C3 equatorial; B8 on C7 equatorial; hydrogen bond O9-H···N6 2.28 Å", "delta_e_kj_per_mol": 12.3}
{"conformer": "5", "shape": "C1-C2-C3-C4 -178°; N6-C7-B8-O9 44°; C7-B8-O9-H24 180°; C7-B8-O10-H25 -179°; C2 on C3 equatorial; B8 on C7 equatorial", "delta_e_kj_per_mol": 30.2}

O=C(O)OCC1CC1:

{"conformer": "1", "shape": "O1-C2-O3-H9 0°; O1-C2-O4-C5 3°; C2-O4-C5-C6 92°; O4-C5-C6-C7 -86°", "delta_e_kj_per_mol": 0.0}
{"conformer": "2", "shape": "O1-C2-O3-H9 0°; O1-C2-O4-C5 1°; C2-O4-C5-C6 78°; O4-C5-C6-C7 146°", "delta_e_kj_per_mol": 0.3}
{"conformer": "3", "shape": "O1-C2-O3-H9 0°; O1-C2-O4-C5 -1°; C2-O4-C5-C6 180°; O4-C5-C6-C7 -83°", "delta_e_kj_per_mol": 1.4}
{"conformer": "4", "shape": "O1-C2-O3-H9 -180°; O1-C2-O4-C5 4°; C2-O4-C5-C6 93°; O4-C5-C6-C7 -153°", "delta_e_kj_per_mol": 4.8}
{"conformer": "5", "shape": "O1-C2-O3-H9 0°; O1-C2-O4-C5 0°; C2-O4-C5-C6 -180°; O4-C5-C6-C7 -36°", "delta_e_kj_per_mol": 5.0}

16
O=C(O)OCC1CC1 conformer 1, 0.0 kJ/mol
O -0.8799 -0.5571 -2.0130
C -1.6287 -0.8470 -1.1164
O -2.9593 -0.9384 -1.2392
O -1.3071 -1.1403 0.1345
C 0.0956 -1.0322 0.4609
C 0.4240 0.3215 0.9974
C 0.7562 1.4341 0.0439
C 1.8432 0.8014 0.8644
H -3.1493 -0.7275 -2.1587
H 0.2559 -1.8054 1.2077
H 0.6837 -1.2518 -0.4281
H -0.0967 0.5921 1.9051
H 0.7211 1.2026 -1.0092
H 0.4389 2.4300 0.3110
H 2.5422 0.1553 0.3543
H 2.2602 1.3628 1.6853

16
O=C(O)OCC1CC1 conformer 2, 0.3 kJ/mol
O -2.1024 -1.3631 0.6313
C -1.0641 -1.9597 0.5098
O -0.7838 -3.1298 1.0976
O -0.0184 -1.5921 -0.2145
C -0.1771 -0.3285 -0.8963
C 0.0099 0.8347 0.0204
C 0.6420 2.0743 -0.5495
C 1.4055 1.2167 0.4183
H -1.5671 -3.3574 1.6084
H 0.5985 -0.3435 -1.6584
H -1.1569 -0.3117 -1.3689
H -0.7728 0.9757 0.7509
H 0.2719 3.0276 -0.2074
H 0.9424 2.0501 -1.5867
H 2.2126 0.6147 0.0275
H 1.5601 1.5920 1.4174

16
O=C(O)OCC1CC1 conformer 3, 1.4 kJ/mol
O 1.0810 2.6404 0.9916
C 0.7685 1.6972 1.6699
O 0.9930 1.5933 2.9865
O 0.1555 0.5978 1.2579
C -0.1638 0.5973 -0.1499
C -0.8355 -0.6939 -0.4643
C 0.0113 -1.9045 -0.7229
C -0.6962 -1.2276 -1.8624
H 1.4391 2.4082 3.2384
H -0.7996 1.4564 -0.3581
H 0.7592 0.7088 -0.7190
H -1.7840 -0.8547 0.0278
H 1.0816 -1.7809 -0.6510
H -0.3608 -2.8600 -0.3892
H -0.0985 -0.6572 -2.5577
H -1.5508 -1.7205 -2.2974

16
O=C(O)OCC1CC1 conformer 4, 4.8 kJ/mol
O 1.3698 1.8149 0.6246
C 1.9310 1.0345 -0.0844
O 2.9530 1.3704 -0.8795
O 1.6657 -0.2759 -0.2055
C 0.5338 -0.7602 0.5513
C -0.7109 -0.7498 -0.2717
C -2.0258 -0.6227 0.4474
C -1.5096 0.5182 -0.3804
H 3.2353 0.5808 -1.3521
H 0.4200 -0.1407 1.4384
H 0.8140 -1.7697 0.8413
H -0.6931 -1.3942 -1.1395
H -1.9973 -0.5135 1.5215
H -2.8593 -1.1944 0.0711
H -1.1273 1.3838 0.1378
H -1.9991 0.7186 -1.3204

OCOC(=S)C[SiH3]:

{"conformer": "1", "shape": "H8-O1-C2-O3 -76°; O1-C2-O3-C4 72°; C2-O3-C4-S5 -1°; O3-C4-C6-Si7 91°", "delta_e_kj_per_mol": 0.0}
{"conformer": "2", "shape": "H8-O1-C2-O3 -76°; O1-C2-O3-C4 72°; C2-O3-C4-S5 -2°; O3-C4-C6-Si7 81°", "delta_e_kj_per_mol": 0.1}
{"conformer": "3", "shape": "H8-O1-C2-O3 -76°; O1-C2-O3-C4 73°; C2-O3-C4-S5 -3°; O3-C4-C6-Si7 -91°", "delta_e_kj_per_mol": 0.4}
{"conformer": "4", "shape": "H8-O1-C2-O3 71°; O1-C2-O3-C4 176°; C2-O3-C4-S5 0°; O3-C4-C6-Si7 87°", "delta_e_kj_per_mol": 15.1}
{"conformer": "5", "shape": "H8-O1-C2-O3 69°; O1-C2-O3-C4 82°; C2-O3-C4-S5 6°; O3-C4-C6-Si7 89°", "delta_e_kj_per_mol": 16.8}

15
OCOC(=S)C[SiH3] conformer 1, 0.0 kJ/mol
O 1.7918 -1.3346 -1.5855
C 1.6000 0.0189 -1.7180
O 0.4066 0.4746 -1.0394
C 0.4291 0.5050 0.2889
S 1.6927 0.0364 1.2293
C -0.8740 0.9670 0.8318
Si -2.0128 -0.5085 1.1539
H 2.1259 -1.4798 -0.6916
H 1.4061 0.2367 -2.7608
H 2.4305 0.6040 -1.3242
H -0.7163 1.4743 1.7811
H -1.3593 1.6380 0.1232
H -3.3494 0.0073 1.5039
H -1.4730 -1.3030 2.2693
H -2.0981 -1.3362 -0.0617

15
OCOC(=S)C[SiH3] conformer 2, 0.1 kJ/mol
O -1.3820 1.8675 1.4485
C -1.1994 1.9788 0.0918
O -0.2185 1.0433 -0.4124
C -0.5571 -0.2418 -0.4555
S -1.9854 -0.8659 0.0619
C 0.5594 -1.0630 -0.9906
Si 1.8389 -1.4304 0.3527
H -1.9130 1.0735 1.5894
H -2.1159 1.8100 -0.4729
H -0.7650 2.9485 -0.1166
H 1.0629 -0.5242 -1.7945
H 0.1722 -2.0089 -1.3611
H 2.3954 -0.1668 0.8640
H 2.9120 -2.2421 -0.2507
H 1.1955 -2.1787 1.4458

15
OCOC(=S)C[SiH3] conformer 3, 0.4 kJ/mol
O -0.0335 -3.1395 -0.0176
C -0.4279 -2.0980 -0.8209
O -0.7046 -0.8938 -0.0681
C 0.3308 -0.2308 0.4360
S 1.9018 -0.6993 0.3326
C -0.1091 1.0409 1.0676
Si -0.0570 2.4601 -0.1789
H 0.8804 -2.9606 0.2370
H 0.3185 -1.8368 -1.5709
H -1.3824 -2.3514 -1.2655
H 0.5572 1.2948 1.8889
H -1.1305 0.9395 1.4351
H 1.3293 2.6638 -0.6298
H -0.5560 3.6781 0.4853
H -0.9171 2.1331 -1.3306

15
OCOC(=S)C[SiH3] conformer 4, 15.1 kJ/mol
O -1.0327 0.4764 2.9477
C -1.4642 0.4298 1.6411
O -0.3005 0.5167 0.7944
C -0.4799 0.4003 -0.5204
S -1.9252 0.1719 -1.2533
C 0.8266 0.4434 -1.2330
Si 1.5942 -1.2794 -1.3346
H -0.7292 1.3644 3.1467
H -1.9487 -0.5270 1.4728
H -2.1337 1.2458 1.3694
H 1.5217 1.0940 -0.7007
H 0.6778 0.8117 -2.2453
H 1.7952 -1.8059 0.0271
H 2.8957 -1.1682 -2.0198
H 0.7029 -2.1740 -2.0920